# Geometry, calculated (gas phase, Å, at the energy minimum)

25
C8H12O4S
O 0.693 1.067 -1.699
H -3.160 1.544 -0.108
C -1.641 -1.346 1.696
H 2.573 1.898 -3.168
C 1.859 0.937 -1.402
H -1.118 -0.674 2.368
O -3.612 -1.258 -0.013
H 2.815 1.026 0.509
H 3.640 2.070 -1.750
C 2.978 1.398 -2.295
C 2.268 0.294 -0.086
C 0.374 -1.369 0.163
H -2.115 -2.152 2.257
H 3.574 0.539 -2.604
C -2.325 0.984 0.306
O 0.662 0.477 1.648
C -0.785 -1.882 0.601
O -3.852 -0.049 2.142
S -3.043 -0.454 1.031
H -1.824 1.553 1.084
H 2.940 -0.541 -0.295
H 0.860 -1.852 -0.675
H -1.180 -2.747 0.084
C 1.049 -0.159 0.687
H -1.631 0.697 -0.480
SMILES: CC(=O)CC(=O)/C=C\CS(C)(=O)=O

26
C11H14O
C -3.281 -1.424 1.599
H 0.858 1.001 -0.887
C 0.644 -0.870 0.015
C -1.400 0.547 0.073
H -1.884 3.724 -0.034
C 1.350 0.073 -0.618
H -2.038 -1.684 3.289
H -1.366 -1.532 -0.168
H 4.529 -1.256 -0.949
H 1.098 -1.808 0.309
H -3.484 2.983 0.023
C 3.366 0.961 -1.621
C -2.116 -1.405 2.247
C -2.499 2.921 -0.435
H -4.157 -1.742 2.143
H 3.028 -2.176 -1.100
H 2.825 1.864 -1.872
H -2.611 3.077 -1.506
H -3.401 -1.116 0.573
O -0.892 -1.068 1.769
C 3.492 -1.310 -0.627
H 3.472 -1.479 0.451
C -1.892 1.622 -0.165
C 2.760 -0.050 -0.982
H 4.407 0.906 -1.904
C -0.809 -0.759 0.374
SMILES: C=CO[C@@H](C#CC)/C=C/C(=C)C